## Bond strengths (calculated, isolated molecules, 298.15 K, ±0.4 kcal/mol)

### CSCCF

{"bond": "C-S", "radicals_formed": "C[S] + [CH2]CF", "bond_dissociation_enthalpy_kcal_per_mol": 73.2}
{"bond": "C-S", "radicals_formed": "[CH3] (methyl radical) + FCC[S]", "bond_dissociation_enthalpy_kcal_per_mol": 73.4}
{"bond": "C-C", "radicals_formed": "[CH2]SC + [CH2]F", "bond_dissociation_enthalpy_kcal_per_mol": 83.7}
{"bond": "C-H", "radicals_formed": "CS[CH]CF + [H] (hydrogen atom)", "bond_dissociation_enthalpy_kcal_per_mol": 92.3}
{"bond": "C-H", "radicals_formed": "[CH2]SCCF + [H] (hydrogen atom)", "bond_dissociation_enthalpy_kcal_per_mol": 93.6}
{"bond": "C-H", "radicals_formed": "CSC[CH]F + [H] (hydrogen atom)", "bond_dissociation_enthalpy_kcal_per_mol": 98.1}
{"bond": "C-F", "radicals_formed": "[CH2]CSC + [F] (fluorine atom)", "bond_dissociation_enthalpy_kcal_per_mol": 111.6}

### CSCCS(C)=O

{"bond": "C-S", "radicals_formed": "[CH2]CSC + C[S]=O", "bond_dissociation_enthalpy_kcal_per_mol": 53.1}
{"bond": "C-S", "radicals_formed": "CSCC[S]=O + [CH3] (methyl radical)", "bond_dissociation_enthalpy_kcal_per_mol": 54.5}
{"bond": "C-S", "radicals_formed": "C[S] + [CH2]CS(C)=O", "bond_dissociation_enthalpy_kcal_per_mol": 71.2}
{"bond": "C-S", "radicals_formed": "[CH3] (methyl radical) + CS(=O)CC[S]", "bond_dissociation_enthalpy_kcal_per_mol": 73.8}
{"bond": "C-C", "radicals_formed": "[CH2]SC + [CH2]S(C)=O", "bond_dissociation_enthalpy_kcal_per_mol": 81.8}
{"bond": "C-H", "radicals_formed": "CS[CH]CS(C)=O + [H] (hydrogen atom)", "bond_dissociation_enthalpy_kcal_per_mol": 90.6}
{"bond": "C-H", "radicals_formed": "[CH2]SCCS(C)=O + [H] (hydrogen atom)", "bond_dissociation_enthalpy_kcal_per_mol": 93.7}
{"bond": "C-H", "radicals_formed": "CSC[CH]S(C)=O + [H] (hydrogen atom)", "bond_dissociation_enthalpy_kcal_per_mol": 97.7}
{"bond": "C-H", "radicals_formed": "[CH2]S(=O)CCSC + [H] (hydrogen atom)", "bond_dissociation_enthalpy_kcal_per_mol": 101.3}

### CSCCc1ccc(F)cc1

{"bond": "C-C", "radicals_formed": "[CH2]SC + [CH2]c1ccc(F)cc1", "bond_dissociation_enthalpy_kcal_per_mol": 70.1}
{"bond": "C-S", "radicals_formed": "C[S] + [CH2]Cc1ccc(F)cc1", "bond_dissociation_enthalpy_kcal_per_mol": 73.5}
{"bond": "C-S", "radicals_formed": "[CH3] (methyl radical) + Fc1ccc(CC[S])cc1", "bond_dissociation_enthalpy_kcal_per_mol": 73.8}
{"bond": "C-H", "radicals_formed": "CSC[CH]c1ccc(F)cc1 + [H] (hydrogen atom)", "bond_dissociation_enthalpy_kcal_per_mol": 87.3}
{"bond": "C-H", "radicals_formed": "CS[CH]Cc1ccc(F)cc1 + [H] (hydrogen atom)", "bond_dissociation_enthalpy_kcal_per_mol": 93.1}
{"bond": "C-H", "radicals_formed": "[CH2]SCCc1ccc(F)cc1 + [H] (hydrogen atom)", "bond_dissociation_enthalpy_kcal_per_mol": 93.7}
{"bond": "C-C", "radicals_formed": "[CH2]CSC + Fc1cc[c]cc1", "bond_dissociation_enthalpy_kcal_per_mol": 102.9}
{"bond": "C-H", "radicals_formed": "CSCCc1[c]cc(F)cc1 + [H] (hydrogen atom)", "bond_dissociation_enthalpy_kcal_per_mol": 112.7}
{"bond": "C-H", "radicals_formed": "CSCCc1c[c]c(F)cc1 + [H] (hydrogen atom)", "bond_dissociation_enthalpy_kcal_per_mol": 115.0}
{"bond": "C-F", "radicals_formed": "CSCCc1cc[c]cc1 + [F] (fluorine atom)", "bond_dissociation_enthalpy_kcal_per_mol": 126.5}

### C[Si](C)(C)CCCl

{"bond": "C-Cl", "radicals_formed": "[CH2]C[Si](C)(C)C + [Cl] (chlorine atom)", "bond_dissociation_enthalpy_kcal_per_mol": 82.8}
{"bond": "C-C", "radicals_formed": "[CH2][Si](C)(C)C + [CH2]Cl", "bond_dissociation_enthalpy_kcal_per_mol": 86.3}
{"bond": "C-Si", "radicals_formed": "C[Si](C)C + [CH2]CCl", "bond_dissociation_enthalpy_kcal_per_mol": 90.3}
{"bond": "C-Si", "radicals_formed": "[CH3] (methyl radical) + C[Si](C)CCCl", "bond_dissociation_enthalpy_kcal_per_mol": 93.1}
{"bond": "C-H", "radicals_formed": "C[Si](C)(C)C[CH]Cl + [H] (hydrogen atom)", "bond_dissociation_enthalpy_kcal_per_mol": 95.5}
{"bond": "C-H", "radicals_formed": "C[Si](C)(C)[CH]CCl + [H] (hydrogen atom)", "bond_dissociation_enthalpy_kcal_per_mol": 97.7}
{"bond": "C-H", "radicals_formed": "[CH2][Si](C)(C)CCCl + [H] (hydrogen atom)", "bond_dissociation_enthalpy_kcal_per_mol": 101.2}

### C[Si](C)(C)CCF

{"bond": "C-C", "radicals_formed": "[CH2][Si](C)(C)C + [CH2]F", "bond_dissociation_enthalpy_kcal_per_mol": 89.9}
{"bond": "C-Si", "radicals_formed": "C[Si](C)C + [CH2]CF", "bond_dissociation_enthalpy_kcal_per_mol": 91.6}
{"bond": "C-Si", "radicals_formed": "[CH3] (methyl radical) + C[Si](C)CCF", "bond_dissociation_enthalpy_kcal_per_mol": 93.1}
{"bond": "C-H", "radicals_formed": "C[Si](C)(C)[CH]CF + [H] (hydrogen atom)", "bond_dissociation_enthalpy_kcal_per_mol": 97.7}
{"bond": "C-H", "radicals_formed": "C[Si](C)(C)C[CH]F + [H] (hydrogen atom)", "bond_dissociation_enthalpy_kcal_per_mol": 97.9}
{"bond": "C-H", "radicals_formed": "[CH2][Si](C)(C)CCF + [H] (hydrogen atom)", "bond_dissociation_enthalpy_kcal_per_mol": 101.2}
{"bond": "C-F", "radicals_formed": "[CH2]C[Si](C)(C)C + [F] (fluorine atom)", "bond_dissociation_enthalpy_kcal_per_mol": 111.2}

### C[Si](C)(C)CCO

{"bond": "C-C", "radicals_formed": "[CH2][Si](C)(C)C + [CH2]O", "bond_dissociation_enthalpy_kcal_per_mol": 83.8}
{"bond": "C-Si", "radicals_formed": "C[Si](C)C + [CH2]CO", "bond_dissociation_enthalpy_kcal_per_mol": 90.3}
{"bond": "C-O", "radicals_formed": "[CH2]C[Si](C)(C)C + [OH] (hydroxyl radical)", "bond_dissociation_enthalpy_kcal_per_mol": 91.7}
{"bond": "C-Si", "radicals_formed": "[CH3] (methyl radical) + C[Si](C)CCO", "bond_dissociation_enthalpy_kcal_per_mol": 92.8}
{"bond": "C-H", "radicals_formed": "C[Si](C)(C)C[CH]O + [H] (hydrogen atom)", "bond_dissociation_enthalpy_kcal_per_mol": 93.5}
{"bond": "C-H", "radicals_formed": "C[Si](C)(C)[CH]CO + [H] (hydrogen atom)", "bond_dissociation_enthalpy_kcal_per_mol": 98.1}
{"bond": "C-H", "radicals_formed": "[CH2][Si](C)(C)CCO + [H] (hydrogen atom)", "bond_dissociation_enthalpy_kcal_per_mol": 101.3}
{"bond": "O-H", "radicals_formed": "C[Si](C)(C)CC[O] + [H] (hydrogen atom)", "bond_dissociation_enthalpy_kcal_per_mol": 105.1}